## Proton affinities of NCCC(=O)Nc1cccc(C=O)c1, calculated (gas phase, 298.15 K, machine-learned potential, ±0.6 kcal/mol)

ion formed: atom | proton affinity (kcal/mol)
- [NH3+]CCC(=O)Nc1cccc(C=O)c1: N | 226.0
- NCCC(=O)Nc1cccc(C=[OH+])c1: O | 208.5